Geometry (computed, isolated molecules, Å, at the energy minimum)

38
C12H24OSi
C 1.599 0.443 4.340
C 2.007 -0.327 1.455
H -3.049 0.138 -1.723
H -1.435 -0.476 3.515
H 3.018 -0.568 1.761
C -0.703 -0.841 2.792
H -1.197 -0.927 1.824
O 0.503 -0.299 -0.346
H 0.913 0.823 5.099
C -1.448 -2.072 -1.426
C -2.009 0.362 -1.485
H 1.658 2.771 -2.393
H -0.325 1.954 1.169
H -2.311 -1.187 -3.781
H -1.279 -2.055 -0.350
H 0.975 2.722 2.087
H -1.197 0.149 -4.055
C -1.104 -0.725 -2.059
C 0.375 -0.411 -1.760
H -2.495 -2.314 -1.607
H -0.838 -2.869 -1.856
H -1.766 1.339 -1.904
H 1.238 2.020 -0.755
C 0.152 2.008 2.149
H -0.579 2.398 2.859
H 2.470 -0.892 -0.561
H -0.391 -1.839 3.101
H -0.595 -1.516 -4.023
H 0.963 -1.276 -2.095
C 0.899 0.815 -2.451
H 1.955 -0.533 4.673
C -1.306 -0.821 -3.570
H 2.457 1.115 4.299
Si 0.758 0.319 2.676
C 1.283 1.928 -1.831
H 0.970 0.750 -3.530
C 1.744 -0.529 0.161
H -1.910 0.420 -0.402

Structure: C=C[C@@H](O/C=C\[Si](C)(C)C)C(C)(C)C

30
C9H15F3O2Si
F -4.214 -1.114 0.105
F -2.863 -0.123 -1.250
H -3.354 4.227 2.269
H 3.763 0.601 -1.323
F -4.393 1.004 -0.258
Si 2.248 -1.208 -0.561
H 4.454 -0.259 0.051
H -0.420 0.166 -0.563
O -0.627 1.034 1.311
C -3.530 -0.003 -0.090
C -2.964 3.533 1.540
H 0.310 -1.806 -2.001
H 1.592 -3.436 0.300
H 1.831 -1.935 -2.878
H -1.921 1.788 -0.095
H 4.506 -0.985 -1.554
C -2.444 2.368 1.908
C 0.079 0.294 0.391
H -2.386 2.062 2.944
C 2.537 -2.916 0.135
H 3.140 -3.519 -0.547
O -2.712 0.182 0.952
H 1.665 -0.022 1.668
C -1.907 1.391 0.923
H 1.112 -0.351 -2.604
C 3.895 -0.386 -0.877
H 3.062 -2.870 1.090
C 1.281 -0.208 0.669
C 1.280 -1.331 -2.155
H -3.019 3.821 0.499

Structure: C=C[C@@H](O/C=C/[Si](C)(C)C)OC(F)(F)F

30
C9H15F3O2Si
H 1.220 -1.477 3.983
C -1.360 0.687 0.099
H 1.908 1.319 0.961
H -1.521 2.033 -1.421
H -2.416 0.662 0.347
H 0.934 3.554 -2.535
C 0.674 -1.055 3.153
H -2.209 -0.899 1.824
C -1.196 -1.166 1.510
H 0.597 2.216 -3.634
F -3.402 -1.805 -0.101
H 2.552 -0.406 -2.037
C -0.385 -1.683 2.653
F -3.052 -3.247 1.446
Si 0.994 1.384 -1.334
C 1.488 -0.354 -1.800
O -1.302 -2.227 0.526
H 1.285 -1.044 -0.981
C -0.818 1.414 -0.875
H 1.014 -0.116 2.742
H 2.252 2.544 -3.125
C 2.032 1.977 0.101
H 1.749 2.986 0.404
H 3.090 1.989 -0.166
F -2.451 -3.679 -0.580
H -0.731 -2.624 3.059
H 0.932 -0.697 -2.673
C 1.214 2.531 -2.791
C -2.527 -2.726 0.327
O -0.567 -0.090 0.919

Structure: C=C[C@@H](O/C=C\[Si](C)(C)C)OC(F)(F)F

32
C15H15NO
H 1.667 0.212 -1.788
C -1.900 0.405 0.116
C 2.890 -0.496 1.366
H 2.612 2.160 -0.871
H -3.733 2.921 1.503
C -2.939 -0.517 -0.068
H 4.372 -2.835 -2.370
H -5.028 -0.938 0.174
C -4.524 1.020 0.896
O 1.219 -1.495 -0.728
H 3.368 0.118 2.125
C 2.146 -0.474 -1.081
H 0.133 0.983 -0.392
C 3.318 -1.132 -1.751
H 4.064 -0.437 -2.117
C -4.234 -0.221 0.323
H 3.532 -1.349 1.141
C 3.489 -2.444 -1.885
H 2.754 -3.145 -1.521
C -5.864 1.333 1.295
C -0.513 0.127 -0.262
H -0.634 -1.989 -0.172
N -6.948 1.586 1.619
H 1.959 -0.892 1.772
H 3.244 2.178 0.866
C 2.835 1.616 0.038
C 2.622 0.303 0.130
H -2.740 -1.466 -0.544
C -2.212 1.649 0.678
H -1.425 2.377 0.818
C -3.506 1.959 1.067
C -0.027 -1.118 -0.376

Structure: C=C[C@@H](O/C=C/c1ccc(C#N)cc1)C(=C)C

29
C13H12N2O2
C -0.990 -0.299 0.401
O -3.868 0.917 -3.055
C -1.913 2.205 -1.328
H 0.568 -2.366 1.323
N -4.561 0.004 -1.095
C -3.647 0.558 -1.916
C 3.848 -0.419 0.712
C 3.854 -1.579 1.488
H -1.573 0.201 -2.004
H -1.462 2.422 0.720
C 1.477 -1.799 1.174
C 5.083 -2.070 2.038
O -2.193 0.146 -0.041
H 2.674 -3.180 2.297
H -2.015 2.680 -2.295
C 2.661 -2.270 1.714
H 2.654 0.949 -0.414
H -1.113 -0.871 1.310
C -2.246 0.740 -1.330
C -1.556 2.893 -0.249
N 6.076 -2.466 2.485
H -4.309 -0.273 -0.166
H 0.311 0.587 -0.995
H -5.496 -0.117 -1.436
H -1.350 3.951 -0.317
C 2.655 0.046 0.182
C 0.211 -0.075 -0.146
C 1.449 -0.623 0.413
H 4.773 0.108 0.531

Structure: C=C[C@@H](O/C=C/c1ccc(C#N)cc1)C(N)=O

31
C13H13NO3S
C 0.898 0.359 0.676
H -2.128 3.487 2.310
H -0.628 -4.274 -2.180
H -1.466 1.735 0.714
H 0.720 -0.478 -3.294
H 2.369 1.463 2.607
H -0.457 -0.565 -4.637
C -0.509 -2.284 -1.301
C -0.005 -1.103 -3.807
H 1.957 0.199 0.519
C 1.383 1.904 2.542
O -2.209 -2.419 -3.296
S -1.331 -1.456 -2.700
H -1.340 -2.441 -0.604
C 1.022 2.905 3.429
N -0.949 5.332 5.017
C 0.077 -3.587 -1.734
O -1.849 -0.212 -2.206
C -0.637 4.500 4.273
H 1.730 -4.859 -1.925
H 2.065 -3.208 -1.151
C -0.252 3.468 3.355
C 0.488 1.441 1.572
C 1.364 -3.897 -1.598
H 0.436 -2.036 -4.145
C 0.030 -0.456 0.075
H 1.717 3.251 4.181
O 0.474 -1.446 -0.760
C -0.778 2.036 1.491
H -1.042 -0.390 0.200
C -1.150 3.032 2.377

Structure: C=C[C@@H](O/C=C/c1ccc(C#N)cc1)S(C)(=O)=O